**Bond dissociation enthalpies (calculated, gas phase, 298.15 K, from a machine-learned potential, ±0.02 eV)**

[N-]=[N+]=NC=C[SiH3]

{"bond": "C-N", "radicals_formed": "[N]=[N+]=[N-] + [CH]=C[SiH3]", "bond_dissociation_enthalpy_ev": 3.682}
{"bond": "Si-H", "radicals_formed": "[N-]=[N+]=NC=C[SiH2] + [H]", "bond_dissociation_enthalpy_ev": 3.906}
{"bond": "C-Si", "radicals_formed": "[CH]=CN=[N+]=[N-] + [SiH3]", "bond_dissociation_enthalpy_ev": 4.354}
{"bond": "C-H", "radicals_formed": "[N-]=[N+]=N[C]=C[SiH3] + [H]", "bond_dissociation_enthalpy_ev": 4.623}
{"bond": "C-H", "radicals_formed": "[N-]=[N+]=NC=[C][SiH3] + [H]", "bond_dissociation_enthalpy_ev": 4.636}

[N-]=[N+]=NC=Cc1ccc(C(F)(F)F)cc1

{"bond": "C-N", "radicals_formed": "[N]=[N+]=[N-] + [CH]=Cc1ccc(C(F)(F)F)cc1", "bond_dissociation_enthalpy_ev": 3.735}
{"bond": "C-H", "radicals_formed": "[N-]=[N+]=NC=[C]c1ccc(C(F)(F)F)cc1 + [H]", "bond_dissociation_enthalpy_ev": 4.643}
{"bond": "C-H", "radicals_formed": "[N-]=[N+]=N[C]=Cc1ccc(C(F)(F)F)cc1 + [H]", "bond_dissociation_enthalpy_ev": 4.669}
{"bond": "C-C", "radicals_formed": "[N-]=[N+]=NC=Cc1cc[c]cc1 + F[C](F)F", "bond_dissociation_enthalpy_ev": 4.808}
{"bond": "C-H", "radicals_formed": "[N-]=[N+]=NC=Cc1[c]cc(C(F)(F)F)cc1 + [H]", "bond_dissociation_enthalpy_ev": 4.868}
{"bond": "C-H", "radicals_formed": "[N-]=[N+]=NC=Cc1c[c]c(C(F)(F)F)cc1 + [H]", "bond_dissociation_enthalpy_ev": 4.953}
{"bond": "C-F", "radicals_formed": "[N-]=[N+]=NC=Cc1ccc([C](F)F)cc1 + [F]", "bond_dissociation_enthalpy_ev": 5.086}
{"bond": "C-C", "radicals_formed": "[CH]=CN=[N+]=[N-] + FC(F)(F)c1cc[c]cc1", "bond_dissociation_enthalpy_ev": 5.136}

[N-]=[N+]=NC=Cc1ccc(Cl)cc1

{"bond": "C-N", "radicals_formed": "[N]=[N+]=[N-] + [CH]=Cc1ccc(Cl)cc1", "bond_dissociation_enthalpy_ev": 3.737}
{"bond": "C-Cl", "radicals_formed": "[N-]=[N+]=NC=Cc1cc[c]cc1 + [Cl]", "bond_dissociation_enthalpy_ev": 4.219}
{"bond": "C-H", "radicals_formed": "[N-]=[N+]=NC=[C]c1ccc(Cl)cc1 + [H]", "bond_dissociation_enthalpy_ev": 4.625}
{"bond": "C-H", "radicals_formed": "[N-]=[N+]=N[C]=Cc1ccc(Cl)cc1 + [H]", "bond_dissociation_enthalpy_ev": 4.673}
{"bond": "C-H", "radicals_formed": "[N-]=[N+]=NC=Cc1[c]cc(Cl)cc1 + [H]", "bond_dissociation_enthalpy_ev": 4.858}
{"bond": "C-H", "radicals_formed": "[N-]=[N+]=NC=Cc1c[c]c(Cl)cc1 + [H]", "bond_dissociation_enthalpy_ev": 4.963}
{"bond": "C-C", "radicals_formed": "[CH]=CN=[N+]=[N-] + Clc1cc[c]cc1", "bond_dissociation_enthalpy_ev": 5.149}

[N-]=[N+]=NC=Cc1ccc(F)cc1

{"bond": "C-N", "radicals_formed": "[N]=[N+]=[N-] + [CH]=Cc1ccc(F)cc1", "bond_dissociation_enthalpy_ev": 3.735}
{"bond": "C-H", "radicals_formed": "[N-]=[N+]=NC=[C]c1ccc(F)cc1 + [H]", "bond_dissociation_enthalpy_ev": 4.634}
{"bond": "C-H", "radicals_formed": "[N-]=[N+]=N[C]=Cc1ccc(F)cc1 + [H]", "bond_dissociation_enthalpy_ev": 4.675}
{"bond": "C-H", "radicals_formed": "[N-]=[N+]=NC=Cc1[c]cc(F)cc1 + [H]", "bond_dissociation_enthalpy_ev": 4.866}
{"bond": "C-H", "radicals_formed": "[N-]=[N+]=NC=Cc1c[c]c(F)cc1 + [H]", "bond_dissociation_enthalpy_ev": 4.987}
{"bond": "C-C", "radicals_formed": "[CH]=CN=[N+]=[N-] + Fc1cc[c]cc1", "bond_dissociation_enthalpy_ev": 5.151}
{"bond": "C-F", "radicals_formed": "[N-]=[N+]=NC=Cc1cc[c]cc1 + [F]", "bond_dissociation_enthalpy_ev": 5.496}

[N-]=[N+]=NC=Cc1ccc(N)cc1

{"bond": "C-N", "radicals_formed": "[N]=[N+]=[N-] + [CH]=Cc1ccc(N)cc1", "bond_dissociation_enthalpy_ev": 3.742}
{"bond": "N-H", "radicals_formed": "[N-]=[N+]=NC=Cc1ccc([NH])cc1 + [H]", "bond_dissociation_enthalpy_ev": 3.826}
{"bond": "C-N", "radicals_formed": "[N-]=[N+]=NC=Cc1cc[c]cc1 + [NH2]", "bond_dissociation_enthalpy_ev": 4.542}
{"bond": "C-H", "radicals_formed": "[N-]=[N+]=NC=[C]c1ccc(N)cc1 + [H]", "bond_dissociation_enthalpy_ev": 4.578}
{"bond": "C-H", "radicals_formed": "[N-]=[N+]=N[C]=Cc1ccc(N)cc1 + [H]", "bond_dissociation_enthalpy_ev": 4.677}
{"bond": "C-H", "radicals_formed": "[N-]=[N+]=NC=Cc1[c]cc(N)cc1 + [H]", "bond_dissociation_enthalpy_ev": 4.845}
{"bond": "C-H", "radicals_formed": "[N-]=[N+]=NC=Cc1c[c]c(N)cc1 + [H]", "bond_dissociation_enthalpy_ev": 4.902}
{"bond": "C-C", "radicals_formed": "[CH]=CN=[N+]=[N-] + Nc1cc[c]cc1", "bond_dissociation_enthalpy_ev": 5.177}

[N-]=[N+]=NC=Cc1ccc([N+](=O)[O-])cc1

{"bond": "C-N", "radicals_formed": "[N-]=[N+]=NC=Cc1cc[c]cc1 + O=[N+][O-]", "bond_dissociation_enthalpy_ev": 3.214}
{"bond": "C-N", "radicals_formed": "[N]=[N+]=[N-] + [CH]=Cc1ccc([N+](=O)[O-])cc1", "bond_dissociation_enthalpy_ev": 3.739}
{"bond": "C-H", "radicals_formed": "[N-]=[N+]=NC=[C]c1ccc([N+](=O)[O-])cc1 + [H]", "bond_dissociation_enthalpy_ev": 4.623}
{"bond": "C-H", "radicals_formed": "[N-]=[N+]=N[C]=Cc1ccc([N+](=O)[O-])cc1 + [H]", "bond_dissociation_enthalpy_ev": 4.671}
{"bond": "C-H", "radicals_formed": "[N-]=[N+]=NC=Cc1[c]cc([N+](=O)[O-])cc1 + [H]", "bond_dissociation_enthalpy_ev": 4.922}
{"bond": "C-H", "radicals_formed": "[N-]=[N+]=NC=Cc1c[c]c([N+](=O)[O-])cc1 + [H]", "bond_dissociation_enthalpy_ev": 5.012}
{"bond": "C-C", "radicals_formed": "[CH]=CN=[N+]=[N-] + O=[N+]([O-])c1cc[c]cc1", "bond_dissociation_enthalpy_ev": 5.155}

[N-]=[N+]=NC=Cc1ccco1

{"bond": "C-N", "radicals_formed": "[N]=[N+]=[N-] + [CH]=Cc1ccco1", "bond_dissociation_enthalpy_ev": 3.827}
{"bond": "C-H", "radicals_formed": "[N-]=[N+]=NC=[C]c1ccco1 + [H]", "bond_dissociation_enthalpy_ev": 4.567}
{"bond": "C-H", "radicals_formed": "[N-]=[N+]=N[C]=Cc1ccco1 + [H]", "bond_dissociation_enthalpy_ev": 4.762}
{"bond": "C-H", "radicals_formed": "[N-]=[N+]=NC=Cc1cc[c]o1 + [H]", "bond_dissociation_enthalpy_ev": 5.204}
{"bond": "C-H", "radicals_formed": "[N-]=[N+]=NC=Cc1c[c]co1 + [H]", "bond_dissociation_enthalpy_ev": 5.211}
{"bond": "C-H", "radicals_formed": "[N-]=[N+]=NC=Cc1[c]cco1 + [H]", "bond_dissociation_enthalpy_ev": 5.211}
{"bond": "C-C", "radicals_formed": "[CH]=CN=[N+]=[N-] + [c]1ccco1", "bond_dissociation_enthalpy_ev": 5.576}

[N-]=[N+]=NC=Cc1cccs1

{"bond": "C-N", "radicals_formed": "[N]=[N+]=[N-] + [CH]=Cc1cccs1", "bond_dissociation_enthalpy_ev": 3.793}
{"bond": "C-H", "radicals_formed": "[N-]=[N+]=NC=[C]c1cccs1 + [H]", "bond_dissociation_enthalpy_ev": 4.580}
{"bond": "C-H", "radicals_formed": "[N-]=[N+]=N[C]=Cc1cccs1 + [H]", "bond_dissociation_enthalpy_ev": 4.733}
{"bond": "C-H", "radicals_formed": "[N-]=[N+]=NC=Cc1c[c]cs1 + [H]", "bond_dissociation_enthalpy_ev": 5.013}
{"bond": "C-H", "radicals_formed": "[N-]=[N+]=NC=Cc1[c]ccs1 + [H]", "bond_dissociation_enthalpy_ev": 5.014}
{"bond": "C-H", "radicals_formed": "[N-]=[N+]=NC=Cc1cc[c]s1 + [H]", "bond_dissociation_enthalpy_ev": 5.094}
{"bond": "C-C", "radicals_formed": "[CH]=CN=[N+]=[N-] + [c]1cccs1", "bond_dissociation_enthalpy_ev": 5.409}